**Calculated conformers (isolated molecules, atoms numbered as in the SMILES, hydrogens last, ±0.004 eV)**

**c1ccc(Nc2cccnc2)cc1**

{"conformer": "1", "shape": "C3-C4-N5-C6 147°; C4-N5-C6-C7 -16°", "energy_above_the_lowest_ev": 0.000}
{"conformer": "2", "shape": "C3-C4-N5-C6 167°; C4-N5-C6-C7 -39°", "energy_above_the_lowest_ev": 0.000}
{"conformer": "3", "shape": "C3-C4-N5-C6 30°; C4-N5-C6-C7 -160°", "energy_above_the_lowest_ev": 0.024}

**c1ccc(Nc2cnccn2)cc1**

{"conformer": "1", "shape": "C3-C4-N5-C6 -151°; C4-N5-C6-C7 20°", "energy_above_the_lowest_ev": 0.000}
{"conformer": "2", "shape": "C3-C4-N5-C6 0°; C4-N5-C6-C7 177°", "energy_above_the_lowest_ev": 0.001}

**c1ccc(O[C@]23CC[C@H]2CSC3)cc1**

{"conformer": "1", "shape": "C3-C4-O5-C6 -172°; C4-O5-C6-C7 -70°", "energy_above_the_lowest_ev": 0.000}
{"conformer": "2", "shape": "C3-C4-O5-C6 178°; C4-O5-C6-C7 162°", "energy_above_the_lowest_ev": 0.047}
{"conformer": "3", "shape": "C3-C4-O5-C6 176°; C4-O5-C6-C7 -69°", "energy_above_the_lowest_ev": 0.120}

**c1ccc(O[C@H]2C[C@H](CC[C@H]3CCCCSC3)CS2)cc1**

{"conformer": "1", "shape": "C3-C4-O5-C6 0°; C4-O5-C6-C7 173°; C7-C8-C9-C10 180°; C8-C9-C10-C11 -169°; C9-C10-C11-C12 174°", "energy_above_the_lowest_ev": 0.000}
{"conformer": "2", "shape": "C3-C4-O5-C6 1°; C4-O5-C6-C7 173°; C7-C8-C9-C10 -176°; C8-C9-C10-C11 -55°; C9-C10-C11-C12 170°", "energy_above_the_lowest_ev": 0.028}
{"conformer": "3", "shape": "C3-C4-O5-C6 -86°; C4-O5-C6-C7 -52°; C7-C8-C9-C10 179°; C8-C9-C10-C11 -56°; C9-C10-C11-C12 180°", "energy_above_the_lowest_ev": 0.053}
{"conformer": "4", "shape": "C3-C4-O5-C6 -3°; C4-O5-C6-C7 175°; C7-C8-C9-C10 -52°; C8-C9-C10-C11 -174°; C9-C10-C11-C12 163°", "energy_above_the_lowest_ev": 0.078}
{"conformer": "5", "shape": "C3-C4-O5-C6 1°; C4-O5-C6-C7 173°; C7-C8-C9-C10 64°; C8-C9-C10-C11 -93°; C9-C10-C11-C12 161°", "energy_above_the_lowest_ev": 0.080}

**c1ccc(O[C@H]2C[C@@H](CC[C@H]3CCCCSC3)CS2)cc1**

{"conformer": "1", "shape": "C3-C4-O5-C6 5°; C4-O5-C6-C7 169°; C7-C8-C9-C10 -179°; C8-C9-C10-C11 180°; C9-C10-C11-C12 175°", "energy_above_the_lowest_ev": 0.000}
{"conformer": "2", "shape": "C3-C4-O5-C6 4°; C4-O5-C6-C7 170°; C7-C8-C9-C10 180°; C8-C9-C10-C11 58°; C9-C10-C11-C12 50°", "energy_above_the_lowest_ev": 0.006}
{"conformer": "3", "shape": "C3-C4-O5-C6 -174°; C4-O5-C6-C7 169°; C7-C8-C9-C10 -65°; C8-C9-C10-C11 178°; C9-C10-C11-C12 52°", "energy_above_the_lowest_ev": 0.015}
{"conformer": "4", "shape": "C3-C4-O5-C6 -175°; C4-O5-C6-C7 170°; C7-C8-C9-C10 -65°; C8-C9-C10-C11 -177°; C9-C10-C11-C12 161°", "energy_above_the_lowest_ev": 0.020}

**c1ccc(O[C@H]2C[C@@H](CC[C@@H]3CCCCSC3)CS2)cc1**

{"conformer": "1", "shape": "C3-C4-O5-C6 4°; C4-O5-C6-C7 170°; C7-C8-C9-C10 177°; C8-C9-C10-C11 54°; C9-C10-C11-C12 -174°", "energy_above_the_lowest_ev": 0.000}
{"conformer": "2", "shape": "C3-C4-O5-C6 4°; C4-O5-C6-C7 170°; C7-C8-C9-C10 -178°; C8-C9-C10-C11 175°; C9-C10-C11-C12 -177°", "energy_above_the_lowest_ev": 0.068}
{"conformer": "3", "shape": "C3-C4-O5-C6 4°; C4-O5-C6-C7 170°; C7-C8-C9-C10 178°; C8-C9-C10-C11 57°; C9-C10-C11-C12 -179°", "energy_above_the_lowest_ev": 0.082}
{"conformer": "4", "shape": "C3-C4-O5-C6 -179°; C4-O5-C6-C7 173°; C7-C8-C9-C10 -172°; C8-C9-C10-C11 59°; C9-C10-C11-C12 180°", "energy_above_the_lowest_ev": 0.102}
{"conformer": "5", "shape": "C3-C4-O5-C6 172°; C4-O5-C6-C7 84°; C7-C8-C9-C10 176°; C8-C9-C10-C11 54°; C9-C10-C11-C12 -174°", "energy_above_the_lowest_ev": 0.118}